Reaction energies, calculated (isolated molecules, 298.15 K, machine-learned potential, ±0.6 kcal/mol):

reaction: reaction enthalpy (kcal/mol); ΔG (kcal/mol)
- O=C(O)CCSCCO + C ⇌ CCC(=O)O + CSCCO: 2.1; -0.3
- O=C(O)CCSCCO + ClCl ⇌ O=C(O)CCSC(Cl)CO + Cl: -29.5; -28.3
- NN1CCN(Cl)CC1 + ClCl ⇌ NN1CCN(Cl)CC1Cl + Cl: -33.7; -33.0
- NN1CCN(Cl)CC1 + ClCl ⇌ NN1CCN(Cl)C(Cl)C1 + Cl: -27.1; -26.3
- CC(=O)C1=CC(=O)OC1=O + Br ⇌ CC(=O)C1(Br)CC(=O)OC1=O: -11.4; -0.6
- CC(=O)C1=CC(=O)OC1=O + CO ⇌ COC(C)(O)C1=CC(=O)OC1=O: -10.7; 2.8
- C=CC=COC(C)=O + O ⇌ C=CC=CO + CC(=O)O: 0.4; -0.7
- C=CC=COC(C)=O + Br ⇌ CC(=O)OC=CCCBr: -12.6; -2.4